# Computed bond lengths and angles (gas phase, atoms numbered as in the SMILES, hydrogens last)

## C/N=C(/CCCl)P(C)C

bond,length (Å)
C1-N2,1.451
N2=C3,1.276
C3-C4,1.510
C4-C5,1.513
C5-Cl6,1.791
C3-P7,1.860
P7-C8,1.836
P7-C9,1.842
C1-H10,1.094
C1-H11,1.088
C1-H12,1.091
C4-H13,1.093
C4-H14,1.092
C5-H15,1.084
C5-H16,1.083
C8-H17,1.088
C8-H18,1.090
C8-H19,1.089
C9-H20,1.090
C9-H21,1.088
C9-H22,1.090

angle,value (degrees)
C1-N2-C3,120.1
N2-C3-C4,117.5
N2-C3-P7,123.6
C4-C3-P7,118.9
C3-C4-C5,112.5
C4-C5-Cl6,109.6
C3-P7-C8,102.2
C3-P7-C9,98.4
C8-P7-C9,99.0

## C/N=C(/CCCl)SC

bond,length (Å)
C1-N2,1.452
N2=C3,1.271
C3-C4,1.505
C4-C5,1.514
C5-Cl6,1.790
C3-S7,1.776
S7-C8,1.803
C1-H9,1.086
C1-H10,1.093
C1-H11,1.093
C4-H12,1.091
C4-H13,1.091
C5-H14,1.083
C5-H15,1.083
C8-H16,1.086
C8-H17,1.087
C8-H18,1.086

angle,value (degrees)
C1-N2-C3,118.4
N2-C3-C4,119.8
N2-C3-S7,121.4
C4-C3-S7,118.8
C3-C4-C5,111.4
C4-C5-Cl6,109.4
C3-S7-C8,103.9